## Heats of reaction (computed, isolated molecules, 298.15 K, from a machine-learned potential, ±0.04 eV)

reaction: type, reaction enthalpy (eV), Gibbs energy of reaction (eV)
O=C(CF)C(=O)CCc1ccccc1 + ClCl (chlorine) = O=C(CF)C(=O)C(Cl)Cc1ccccc1 + Cl (hydrogen chloride): chlorination of a saturated carbon, -1.158, -1.132
O=C(CF)C(=O)CCc1ccccc1 + O[N+](=O)[O-] (nitric acid) = O=C(CF)C(=O)CCc1ccc([N+](=O)[O-])cc1 + O (water): nitration of the aromatic ring with nitric acid, -1.313, -1.264
O=C(CF)C(=O)CCc1ccccc1 + NO (hydroxylamine) = O=C(CCc1ccccc1)C(CF)=NO + O (water): oxime formation, -0.604, -0.522
O=C(CF)C(=O)CCc1ccccc1 + [H][H] (hydrogen) = O=C(CCc1ccccc1)C(O)CF: hydrogenation of the C=O bond, -1.039, -0.623
O=C(CF)C(=O)CCc1ccccc1 + [H][H] (hydrogen) = O=C(CF)C(O)CCc1ccccc1: hydrogenation of the C=O bond, -0.959, -0.529
O=C(CF)C(=O)CCc1ccccc1 + CN (methylamine) = CN=C(CF)C(=O)CCc1ccccc1 + O (water): imine formation with methylamine, -0.217, -0.177
O=C(CF)C(=O)CCc1ccccc1 + CO (methanol) = COC(O)(CCc1ccccc1)C(=O)CF: addition of methanol to the carbonyl group, -0.503, 0.058
O=C(CF)C(=O)CCc1ccccc1 + C (methane) = CC(=O)C(=O)CCc1ccccc1 + CF (fluoromethane): exchange of groups with methane, 0.005, -0.063
O=C(COc1ccccc1)C(=O)COC(F)(F)F + C (methane) = CCOC(F)(F)F + O=CC(=O)COc1ccccc1: exchange of groups with methane, 0.178, 0.037
O=C(COc1ccccc1)C(=O)COC(F)(F)F + CO (methanol) = COC(O)(COc1ccccc1)C(=O)COC(F)(F)F: addition of methanol to the carbonyl group, -0.701, -0.127
O=C(COc1ccccc1)C(=O)COC(F)(F)F + O (water) = O=C(COC(F)(F)F)C(O)(O)COc1ccccc1: hydration of the carbonyl group, -0.524, -0.008
O=C(COc1ccccc1)C(=O)COC(F)(F)F + NO (hydroxylamine) = O=C(COc1ccccc1)C(COC(F)(F)F)=NO + O (water): oxime formation, -0.661, -0.563
O=C(COc1ccccc1)C(=O)COC(F)(F)F + C (methane) = CC(=O)C(=O)COc1ccccc1 + COC(F)(F)F: exchange of groups with methane, -0.068, -0.214
O=C(COc1ccccc1)C(=O)COC(F)(F)F + CN (methylamine) = CN=C(COC(F)(F)F)C(=O)COc1ccccc1 + O (water): imine formation with methylamine, -0.276, -0.212
O=C(COc1ccccc1)C(=O)COC(F)(F)F + ClCl (chlorine) = O=C(COc1ccc(Cl)cc1)C(=O)COC(F)(F)F + Cl (hydrogen chloride): chlorination of the aromatic ring, -1.249, -1.209
O=C(COc1ccccc1)C(=O)COC(F)(F)F + ClCl (chlorine) = O=C(COC(F)(F)F)C(=O)C(Cl)Oc1ccccc1 + Cl (hydrogen chloride): chlorination of a saturated carbon, -1.243, -1.207
O=C(COc1ccccc1)C(=O)Cc1cccs1 + ClCl (chlorine) = O=C(COc1ccccc1)C(=O)Cc1ccc(Cl)s1 + Cl (hydrogen chloride): chlorination of the aromatic ring, -1.132, -1.098
O=C(COc1ccccc1)C(=O)Cc1cccs1 + O[N+](=O)[O-] (nitric acid) = O=C(COc1ccc([N+](=O)[O-])cc1)C(=O)Cc1cccs1 + O (water): nitration of the aromatic ring with nitric acid, -1.389, -1.315
O=C(COc1ccccc1)C(=O)Cc1cccs1 + CO (methanol) = COC(O)(Cc1cccs1)C(=O)COc1ccccc1: addition of methanol to the carbonyl group, -0.510, 0.092
O=C(COc1ccccc1)C(=O)Cc1cccs1 + ClCl (chlorine) = O=C(COc1cccc(Cl)c1)C(=O)Cc1cccs1 + Cl (hydrogen chloride): chlorination of the aromatic ring, -1.260, -1.228
O=C(COc1ccccc1)C(=O)Cc1cccs1 + NO (hydroxylamine) = O=C(COc1ccccc1)C(Cc1cccs1)=NO + O (water): oxime formation, -0.612, -0.536
O=C(COc1ccccc1)C(=O)Cc1cccs1 + [H][H] (hydrogen) = O=C(COc1ccccc1)C(O)Cc1cccs1: hydrogenation of the C=O bond, -0.924, -0.539
O=C(COc1ccccc1)C(=O)Cc1cccs1 + ClCl (chlorine) = O=C(Cc1cccs1)C(=O)C(Cl)Oc1ccccc1 + Cl (hydrogen chloride): chlorination of a saturated carbon, -1.190, -1.177
O=C(COc1ccccc1)C(=O)Cc1cccs1 + CN (methylamine) = CN=C(COc1ccccc1)C(=O)Cc1cccs1 + O (water): imine formation with methylamine, -0.223, -0.148
O=C(CS)C(=O)Cc1ccc(F)cc1 + C#N (hydrogen cyanide) = N#CC(O)(CS)C(=O)Cc1ccc(F)cc1: addition of hydrogen cyanide to the carbonyl group, -0.594, -0.085
O=C(CS)C(=O)Cc1ccc(F)cc1 + O (water) = O=C(Cc1ccc(F)cc1)C(O)(O)CS: hydration of the carbonyl group, -0.427, 0.104
O=C(CS)C(=O)Cc1ccc(F)cc1 + ClCl (chlorine) = O=C(CS)C(=O)Cc1ccc(F)cc1Cl + Cl (hydrogen chloride): chlorination of the aromatic ring, -1.254, -1.212
O=C(CS)C(=O)Cc1ccc(F)cc1 + O (water) = O=C(CS)C(O)(O)Cc1ccc(F)cc1: hydration of the carbonyl group, -0.348, 0.154
O=C(CS)C(=O)Cc1ccc(F)cc1 + CO (methanol) = COC(O)(CS)C(=O)Cc1ccc(F)cc1: addition of methanol to the carbonyl group, -0.564, 0.023
O=C(CS)C(=O)Cc1ccc(F)cc1 + C (methane) = CCS + O=CC(=O)Cc1ccc(F)cc1: exchange of groups with methane, 0.435, 0.313
O=C(CS)C(=O)Cc1ccc(F)cc1 + CO (methanol) = COC(O)(Cc1ccc(F)cc1)C(=O)CS: addition of methanol to the carbonyl group, -0.458, 0.104
O=C(CS)C(=O)Cc1ccc(F)cc1 + ClCl (chlorine) = O=C(CS)C(=O)Cc1ccc(F)c(Cl)c1 + Cl (hydrogen chloride): chlorination of the aromatic ring, -1.154, -1.118
O=C(C[SiH3])C(=O)Cc1ccc([N+](=O)[O-])cc1 + C#N (hydrogen cyanide) = N#CC(O)(Cc1ccc([N+](=O)[O-])cc1)C(=O)C[SiH3]: addition of hydrogen cyanide to the carbonyl group, -0.532, -0.026
O=C(C[SiH3])C(=O)Cc1ccc([N+](=O)[O-])cc1 + ClCl (chlorine) = O=C(C[SiH3])C(=O)Cc1ccc([N+](=O)[O-])c(Cl)c1 + Cl (hydrogen chloride): chlorination of the aromatic ring, -0.918, -0.901
O=C(C[SiH3])C(=O)Cc1ccc([N+](=O)[O-])cc1 + CN (methylamine) = CN=C(Cc1ccc([N+](=O)[O-])cc1)C(=O)C[SiH3] + O (water): imine formation with methylamine, -0.195, -0.137
O=C(C[SiH3])C(=O)Cc1ccc([N+](=O)[O-])cc1 + 3 [H][H] (hydrogen) = Nc1ccc(CC(=O)C(=O)C[SiH3])cc1 + 2 O (water): reduction of the nitro group with hydrogen, -4.773, -4.635
O=C(C[SiH3])C(=O)Cc1ccc([N+](=O)[O-])cc1 + O[N+](=O)[O-] (nitric acid) = O=C(C[SiH3])C(=O)Cc1ccc([N+](=O)[O-])cc1[N+](=O)[O-] + O (water): nitration of the aromatic ring with nitric acid, -1.119, -1.024
O=C(C[SiH3])C(=O)Cc1ccc([N+](=O)[O-])cc1 + [H][H] (hydrogen) = O=C(Cc1ccc([N+](=O)[O-])cc1)C(O)C[SiH3]: hydrogenation of the C=O bond, -0.690, -0.281
O=C(C[SiH3])C(=O)Cc1ccc([N+](=O)[O-])cc1 + CN (methylamine) = CN=C(C[SiH3])C(=O)Cc1ccc([N+](=O)[O-])cc1 + O (water): imine formation with methylamine, -0.210, -0.145
O=C(C[SiH3])C(=O)Cc1ccc([N+](=O)[O-])cc1 + ClCl (chlorine) = O=C(Cc1ccc([N+](=O)[O-])cc1)C(=O)C([SiH3])Cl + Cl (hydrogen chloride): chlorination of a saturated carbon, -1.004, -0.963
O=C(Cc1ccc(Cl)cc1)C(=O)CC1CC1 + ClCl (chlorine) = O=C(Cc1ccc(Cl)cc1Cl)C(=O)CC1CC1 + Cl (hydrogen chloride): chlorination of the aromatic ring, -1.236, -1.203
O=C(Cc1ccc(Cl)cc1)C(=O)CC1CC1 + C (methane) = CC(=O)C(=O)CC1CC1 + Cc1ccc(Cl)cc1: exchange of groups with methane, 0.153, -0.028
O=C(Cc1ccc(Cl)cc1)C(=O)CC1CC1 + CO (methanol) = COC(O)(Cc1ccc(Cl)cc1)C(=O)CC1CC1: addition of methanol to the carbonyl group, -0.484, 0.101
O=C(Cc1ccc(Cl)cc1)C(=O)CC1CC1 + ClCl (chlorine) = O=C(Cc1ccc(Cl)cc1)C(=O)CC1(Cl)CC1 + Cl (hydrogen chloride): chlorination of a saturated carbon, -1.268, -1.215
O=C(Cc1ccc(Cl)cc1)C(=O)CC1CC1 + ClCl (chlorine) = O=C(Cc1ccc(Cl)cc1)C(=O)C(Cl)C1CC1 + Cl (hydrogen chloride): chlorination of a saturated carbon, -1.182, -1.142
O=C(Cc1ccc(Cl)cc1)C(=O)CC1CC1 + C#N (hydrogen cyanide) = N#CC(O)(Cc1ccc(Cl)cc1)C(=O)CC1CC1: addition of hydrogen cyanide to the carbonyl group, -0.542, -0.041
O=C(Cc1ccc(Cl)cc1)C(=O)CC1CC1 + [H][H] (hydrogen) = CC(C)CC(=O)C(=O)Cc1ccc(Cl)cc1: opening of the three-membered ring with hydrogen, -1.648, -1.304
O=C(Cc1ccc(Cl)cc1)C(=O)CC1CC1 + ClCl (chlorine) = O=C(Cc1ccc(Cl)c(Cl)c1)C(=O)CC1CC1 + Cl (hydrogen chloride): chlorination of the aromatic ring, -1.182, -1.142
O=C(Cc1ccc(Cl)cc1)C(=O)Cc1cccs1 + C (methane) = CC(=O)C(=O)Cc1cccs1 + Cc1ccc(Cl)cc1: exchange of groups with methane, 0.213, 0.013
O=C(Cc1ccc(Cl)cc1)C(=O)Cc1cccs1 + ClCl (chlorine) = O=C(Cc1ccc(Cl)cc1)C(=O)Cc1ccc(Cl)s1 + Cl (hydrogen chloride): chlorination of the aromatic ring, -1.112, -1.079
O=C(Cc1ccc(Cl)cc1)C(=O)Cc1cccs1 + NO (hydroxylamine) = O=C(Cc1cccs1)C(Cc1ccc(Cl)cc1)=NO + O (water): oxime formation, -0.609, -0.523
O=C(Cc1ccc(Cl)cc1)C(=O)Cc1cccs1 + O (water) = O=C(Cc1cccs1)C(O)(O)Cc1ccc(Cl)cc1: hydration of the carbonyl group, -0.280, 0.252
O=C(Cc1ccc(Cl)cc1)C(=O)Cc1cccs1 + ClCl (chlorine) = O=C(Cc1ccc(Cl)cc1)C(=O)C(Cl)c1cccs1 + Cl (hydrogen chloride): chlorination of a saturated carbon, -0.933, -0.907
O=C(Cc1ccc(Cl)cc1)C(=O)Cc1cccs1 + [H][H] (hydrogen) = O=C(Cc1ccc(Cl)cc1)C(O)Cc1cccs1: hydrogenation of the C=O bond, -0.778, -0.376
O=C(Cc1ccc(Cl)cc1)C(=O)Cc1cccs1 + CN (methylamine) = CN=C(Cc1ccc(Cl)cc1)C(=O)Cc1cccs1 + O (water): imine formation with methylamine, -0.164, -0.113
O=C(Cc1ccc(Cl)cc1)C(=O)Cc1cccs1 + O[N+](=O)[O-] (nitric acid) = O=C(Cc1ccc(Cl)c([N+](=O)[O-])c1)C(=O)Cc1cccs1 + O (water): nitration of the aromatic ring with nitric acid, -1.041, -0.953
O=C(Cc1ccc(F)cc1)C(=O)Cc1ccco1 + C (methane) = CC(=O)Cc1ccc(F)cc1 + O=CCc1ccco1: exchange of groups with methane, 0.291, 0.105
O=C(Cc1ccc(F)cc1)C(=O)Cc1ccco1 + O[N+](=O)[O-] (nitric acid) = O=C(Cc1ccc(F)cc1)C(=O)Cc1occc1[N+](=O)[O-] + O (water): nitration of the aromatic ring with nitric acid, -1.174, -1.089
O=C(Cc1ccc(F)cc1)C(=O)Cc1ccco1 + ClCl (chlorine) = O=C(Cc1ccco1)C(=O)C(Cl)c1ccc(F)cc1 + Cl (hydrogen chloride): chlorination of a saturated carbon, -1.121, -1.083
O=C(Cc1ccc(F)cc1)C(=O)Cc1ccco1 + NO (hydroxylamine) = O=C(Cc1ccc(F)cc1)C(Cc1ccco1)=NO + O (water): oxime formation, -0.556, -0.468
O=C(Cc1ccc(F)cc1)C(=O)Cc1ccco1 + [H][H] (hydrogen) = O=C(Cc1ccco1)C(O)Cc1ccc(F)cc1: hydrogenation of the C=O bond, -0.802, -0.398
O=C(Cc1ccc(F)cc1)C(=O)Cc1ccco1 + O[N+](=O)[O-] (nitric acid) = O=C(Cc1ccc(F)cc1)C(=O)Cc1ccc([N+](=O)[O-])o1 + O (water): nitration of the aromatic ring with nitric acid, -1.139, -1.048
O=C(Cc1ccc(F)cc1)C(=O)Cc1ccco1 + ClCl (chlorine) = O=C(Cc1ccc(F)c(Cl)c1)C(=O)Cc1ccco1 + Cl (hydrogen chloride): chlorination of the aromatic ring, -1.188, -1.147
O=C(Cc1ccc(F)cc1)C(=O)Cc1ccco1 + C#N (hydrogen cyanide) = N#CC(O)(Cc1ccco1)C(=O)Cc1ccc(F)cc1: addition of hydrogen cyanide to the carbonyl group, -0.539, -0.022